Vibrations of C=CC(=C)CO/C=C/c1ccccc1, C13H14O (computed, gas phase, harmonic):

Frequencies (harmonic, cm-1): 26, 42, 59, 91, 130, 145, 153, 218, 257, 279, 326, 397, 410, 410, 464, 517, 520, 546, 628, 644, 670, 705, 760, 781, 829, 854, 860, 892, 920, 925, 930, 958, 974, 985, 1002, 1015, 1017, 1019, 1051, 1059, 1079, 1100, 1172, 1201, 1202, 1271, 1281, 1306, 1313, 1323, 1340, 1361, 1370, 1422, 1449, 1471, 1483, 1510, 1533, 1624, 1648, 1651, 1688, 1701, 2999, 3037, 3154, 3160, 3164, 3171, 3179, 3189, 3191, 3196, 3205, 3209, 3245, 3263
Zero-point energy: 612 kJ/mol
Entropy at 298.15 K (vibrations below 60 cm^-1 counted as 60): 483.1 J/(mol K)
Rotational constants (GHz): 2.007, 0.243, 0.219